Geometry (calculated, gas phase, Å, at the energy minimum)

41
C14H17BrClN5O3
H 0.196 -1.993 -0.571
C 0.377 -1.027 -1.047
H 0.489 2.685 -0.996
C -0.675 -0.994 2.488
N -1.125 -2.130 1.965
H 1.067 0.129 2.992
H 1.210 -1.177 -1.733
H 4.185 2.711 1.037
H -4.286 -1.776 2.568
C 0.811 -0.809 2.498
H 1.952 2.656 -1.960
O 2.574 -1.223 0.966
O 1.847 2.083 1.568
N 3.698 2.258 0.284
H 1.275 -1.631 3.042
H -2.235 -2.895 -1.775
H 0.153 2.223 -3.428
C 1.785 1.027 -0.586
O -2.439 -0.222 -0.124
C 1.480 -0.733 1.137
N -2.615 -2.247 -1.110
C 2.439 1.816 0.536
H -3.162 -2.594 -0.341
C -0.876 -0.661 -1.858
C 1.153 2.026 -1.562
H 4.243 1.839 -0.446
C 0.368 1.419 -2.723
H -0.084 0.539 0.399
C 0.791 0.019 0.007
Br -1.053 1.590 3.692
Cl -0.829 -1.699 -3.342
H 2.559 0.456 -1.106
N -2.883 -0.345 3.079
H -1.687 0.854 -3.104
N -2.430 -2.403 1.981
H 0.978 0.694 -3.269
H -1.374 1.357 -1.458
C -0.959 0.797 -2.296
C -1.606 -0.079 3.026
C -3.237 -1.520 2.545
C -2.080 -1.020 -0.976
SMILES: NC(=O)[C@@H]1CCC[C@](Cl)(C(N)=O)C[C@H]1C(=O)Cc1nncnc1Br

36
C12H17N3O3S
C 3.483 2.964 0.125
N -0.097 2.034 0.127
C 0.339 -1.113 0.150
H 5.373 3.347 -0.969
C 4.342 3.026 -0.992
C -1.102 -1.749 2.087
S 2.261 2.213 -1.933
H -0.432 -2.071 2.884
C -0.460 -0.581 1.333
N 3.825 2.658 -2.153
C -1.799 -2.443 -0.229
O -0.415 0.323 -2.169
C -1.024 -0.713 -1.943
H 1.027 -1.876 0.521
H -2.631 -1.743 -0.136
H -2.124 2.141 0.565
C -0.599 -1.732 -0.892
H -0.027 -2.477 -1.454
H -2.131 -3.282 -0.844
H -2.230 -3.528 1.588
H 3.734 3.226 1.140
C 2.240 2.517 -0.250
H -0.555 -3.595 1.088
N -2.097 -1.061 -2.690
H -2.412 -0.415 -3.390
C 1.100 2.340 0.693
H 0.178 -0.005 2.007
O 1.269 2.492 1.892
C -1.421 -2.933 1.165
H -2.012 -1.377 2.557
H -2.667 -1.851 -2.460
C -1.228 1.648 0.930
O -1.514 0.271 0.858
H -1.013 1.958 1.953
H -0.122 1.726 -0.838
H 0.940 -0.339 -0.319
SMILES: NC(=O)[C@@H]1CCC[C@H](OCNC(=O)c2ccns2)C1

33
C11H16N4OS
H -0.408 0.355 -3.277
H -3.195 0.973 -0.774
H -2.236 -3.636 -1.357
H 1.030 2.926 1.209
H 1.293 2.700 2.929
O 3.781 -0.504 -0.234
H 1.418 -2.178 1.001
C 1.650 0.313 0.454
H -0.359 0.860 2.978
C -0.353 1.556 2.135
H -3.174 -1.456 -0.548
N -0.921 -2.798 -2.666
H -1.662 0.250 1.028
H 3.047 1.517 1.533
C -2.394 -1.480 -1.298
N 0.305 -0.240 0.628
H -1.116 2.313 2.312
S -1.007 1.949 -0.507
H -2.540 1.666 -2.258
H 2.121 0.403 2.541
C -2.304 1.040 -1.398
C -1.876 -2.695 -1.748
C -0.710 0.761 0.886
C -0.876 -0.501 -2.807
N 2.294 -2.033 0.533
H 0.053 -0.763 -0.202
H 1.702 0.981 -0.414
H 2.963 -2.775 0.452
C 2.681 -0.777 0.207
C 2.056 1.097 1.699
C -1.874 -0.324 -1.838
N -0.422 -1.681 -3.207
C 1.031 2.179 2.008
SMILES: NC(=O)[C@@H]1CCC[C@@H](SCc2ccnnc2)N1

33
C11H16N4OS
H 0.280 -0.141 -3.151
H -1.327 -1.206 -1.064
C 1.707 0.538 2.198
N -2.848 0.702 -2.918
H 2.196 0.078 0.153
O -1.266 -3.441 1.158
C -0.367 1.608 -2.062
C 1.006 2.019 -1.621
H 1.259 2.990 -2.047
C -1.508 2.310 -1.733
C 1.366 0.525 0.710
H -0.627 0.218 0.823
N -1.676 -1.973 -0.519
H 1.751 1.303 -1.967
H -3.654 2.316 -1.972
C 1.806 -0.892 2.723
H 0.635 -2.723 2.706
H -1.470 3.197 -1.115
C 0.264 -1.618 0.904
C 0.545 -1.683 2.400
C -0.561 0.469 -2.847
H -2.433 -2.529 -0.872
N 0.169 -0.246 0.392
H 2.640 1.080 2.359
H -0.312 -1.264 2.936
H 0.917 1.075 2.731
C -2.723 1.814 -2.196
N -1.748 0.024 -3.248
H 1.985 -0.881 3.798
C -0.970 -2.438 0.535
H 2.668 -1.383 2.264
H 1.101 -2.089 0.375
S 1.194 2.240 0.167
SMILES: NC(=O)[C@@H]1CCC[C@H](SCc2ccnnc2)N1

38
C12H21N3O2
C -0.599 2.102 0.552
H 0.489 2.157 0.520
H -2.478 -1.095 2.673
O 0.290 0.897 -1.754
C 2.417 -0.775 0.154
H 4.259 -1.224 -0.647
H 2.538 -0.254 -2.442
C -0.123 0.132 -0.904
C 0.203 -1.348 -0.978
H 4.277 -0.259 0.785
H -3.172 2.278 1.404
H 1.888 -2.629 -0.695
C -2.409 -0.204 2.049
C 2.230 -1.294 -2.358
H -0.305 -1.861 -0.168
H -2.102 0.885 3.733
H 1.225 -2.363 -3.992
N -1.161 -0.269 1.312
H -0.962 2.757 -0.240
H 0.797 -0.663 -3.850
H -0.339 -0.256 1.901
H -0.431 2.234 2.700
C 1.721 -1.573 -0.927
C -0.152 -1.922 -2.358
H -2.023 0.704 -0.256
O 1.813 -0.141 1.006
N 3.772 -0.839 0.139
C -2.524 2.241 2.285
C -1.086 2.608 1.908
C 1.024 -1.562 -3.283
H -1.105 -1.549 -2.732
N -2.687 0.932 2.908
H -0.980 3.695 1.918
H 3.086 -1.923 -2.606
H -0.239 -3.005 -2.263
C -1.030 0.662 0.211
H -3.210 -0.258 1.308
H -2.912 2.981 2.986
SMILES: NC(=O)[C@@H]1CCC[C@@H]1C(=O)[C@@H]1CCCNCN1

38
C12H21N3O2
C 2.398 0.064 2.041
O -2.204 2.687 1.312
C -1.977 0.621 -3.056
H 0.164 1.875 -0.755
H 0.494 -2.408 0.003
H -3.669 1.802 -2.287
H 2.626 -3.400 0.161
C 2.785 -1.265 2.686
C -0.606 1.206 -1.136
H -1.980 -0.465 -3.103
H 0.221 0.484 -3.052
H -3.171 0.541 2.015
N 2.267 -2.408 1.942
H 1.742 0.130 -0.607
C -2.428 1.738 0.579
H 2.627 -3.267 2.329
H -0.408 2.130 -3.063
H 3.877 -1.290 2.794
H 2.360 -1.314 3.690
H -1.946 2.837 -1.109
H -3.456 0.250 -1.508
C -2.922 1.096 -1.929
H 0.309 -0.522 2.001
N 1.319 -1.869 -0.236
H 0.630 1.097 1.391
C 1.016 -0.468 -0.044
C 2.458 -2.378 0.497
C -2.017 1.773 -0.883
H -2.938 -0.240 0.497
H 3.131 0.337 1.278
H 2.460 0.838 2.806
H 3.336 -1.790 0.208
H -2.277 0.993 -4.034
C -0.577 1.124 -2.676
C -0.365 -0.183 -0.595
N -3.053 0.612 1.019
O -1.231 -1.039 -0.583
C 1.007 0.071 1.408
SMILES: NC(=O)[C@@H]1CCC[C@@H]1C(=O)[C@H]1CCCNCN1